Molecules relaxed and distorted: calculated positions (Å); atoms in the order of the SMILES, hydrogens last

## O=N[C@@H](Cc1cccs1)C1CCC1

Relaxed:
Positions:
O1 0.808 -1.285 2.132
N2 0.956 -1.261 0.934
C3 -0.038 -0.412 0.227
C4 0.709 0.420 -0.812
C5 1.579 1.474 -0.202
C6 2.879 1.370 0.210
C7 3.369 2.564 0.810
C8 2.430 3.554 0.844
S9 0.953 3.037 0.148
C10 -1.025 -1.366 -0.418
C11 -2.266 -0.752 -1.109
C12 -3.088 -1.943 -0.569
C13 -1.985 -2.170 0.487
H14 -0.540 0.220 0.965
H15 1.325 -0.253 -1.414
H16 -0.024 0.872 -1.482
H17 3.459 0.467 0.092
H18 4.370 2.682 1.194
H19 2.528 4.554 1.230
H20 -0.499 -2.033 -1.103
H21 -2.227 -0.598 -2.186
H22 -2.554 0.180 -0.622
H23 -4.095 -1.742 -0.215
H24 -3.118 -2.758 -1.290
H25 -1.710 -3.192 0.737
H26 -2.195 -1.623 1.406

3.6 kcal/mol higher:
Positions:
O1 0.808 -1.285 2.132
N2 0.956 -1.261 0.934
C3 -0.038 -0.412 0.227
C4 0.709 0.420 -0.812
C5 1.579 1.474 -0.202
C6 2.879 1.370 0.210
C7 3.369 2.564 0.810
C8 2.430 3.554 0.844
S9 0.953 3.037 0.148
C10 -1.025 -1.366 -0.418
C11 -2.266 -0.752 -1.109
C12 -3.088 -1.943 -0.569
C13 -1.985 -2.170 0.487
H14 -0.540 0.220 0.965
H15 1.325 -0.253 -1.414
H16 -0.024 0.872 -1.482
H17 3.459 0.467 0.092
H18 4.291 2.671 1.162
H19 2.528 4.554 1.230
H20 -0.499 -2.033 -1.103
H21 -2.227 -0.598 -2.186
H22 -2.554 0.180 -0.622
H23 -4.095 -1.742 -0.215
H24 -3.118 -2.758 -1.290
H25 -1.710 -3.192 0.737
H26 -2.195 -1.623 1.406

## COCc1ccnc(C(=O)OC)n1

11.8 kcal/mol higher:
Positions:
C1 -1.205 0.447 -4.374
O2 -1.398 0.077 -3.027
C3 -0.282 0.402 -2.241
C4 -0.528 -0.005 -0.819
C5 -1.709 -0.604 -0.403
C6 -1.797 -0.929 0.942
N7 -0.808 -0.691 1.807
C8 0.254 -0.145 1.421
C9 1.417 0.202 2.231
O10 2.343 0.912 1.938
O11 1.273 -0.403 3.411
C12 2.334 -0.131 4.332
N13 0.470 0.250 0.029
H14 -2.101 0.166 -4.917
H15 -0.342 -0.070 -4.804
H16 -1.050 1.526 -4.466
H17 0.619 -0.109 -2.600
H18 -0.077 1.478 -2.267
H19 -2.507 -0.801 -1.099
H20 -2.684 -1.397 1.346
H21 3.279 -0.496 3.938
H22 2.068 -0.654 5.242
H23 2.414 0.938 4.510

Relaxed:
Positions:
C1 -1.205 0.447 -4.374
O2 -1.398 0.077 -3.027
C3 -0.282 0.402 -2.241
C4 -0.528 -0.005 -0.819
C5 -1.709 -0.604 -0.403
C6 -1.797 -0.929 0.942
N7 -0.808 -0.691 1.807
C8 0.273 -0.109 1.294
C9 1.417 0.202 2.231
O10 2.343 0.912 1.938
O11 1.273 -0.403 3.411
C12 2.334 -0.131 4.332
N13 0.470 0.250 0.029
H14 -2.101 0.166 -4.917
H15 -0.342 -0.070 -4.804
H16 -1.050 1.526 -4.466
H17 0.619 -0.109 -2.600
H18 -0.077 1.478 -2.267
H19 -2.507 -0.801 -1.099
H20 -2.684 -1.397 1.346
H21 3.279 -0.496 3.938
H22 2.068 -0.654 5.242
H23 2.414 0.938 4.510